Tautomers, computed (gas phase, 298.15 K, ±1.9 kJ/mol)

tautomer A: tautomer B; ΔH (A to B) (kJ/mol); ΔG (A to B) (kJ/mol)
C=C(O)CPCN: CC(=O)CPCN; -43; -47
CC(O)=CPCN: CC(=O)CPCN; -31; -31
C=C(O)CPCOc1ccccc1: CC(=O)CPCOc1ccccc1; -53; -58
CC(O)=CPCOc1ccccc1: CC(=O)CPCOc1ccccc1; -34; -37